Computed acidities (isolated molecules, 298.15 K, from a machine-learned potential, ±0.02 eV)

**CC(C)(C)CC(O)CO**

ion formed: atom, deprotonation enthalpy (eV)
CC(C)(C)CC([O-])CO: O, 15.566
CC(C)(C)CC(O)C[O-]: O, 15.680

**CC(=O)c1cccc(OCN(C)C)c1**

[CH2-]C(=O)c1cccc(OCN(C)C)c1: C, 15.695

**CS(=O)(=O)c1ccccc1Cl**

[CH2-]S(=O)(=O)c1ccccc1Cl: C, 15.604

**NCc1nccs1**

[NH-]Cc1nccs1: N, 16.583

**Cc1ccc(NC(=S)NCl)cc1**

Cc1ccc(NC(=S)[N-]Cl)cc1: N, 14.183
Cc1ccc([N-]C(=S)NCl)cc1: N, 14.375

**CS(=O)(=O)C1CC(Br)C(=O)O1**

CS(=O)(=O)C1C[C-](Br)C(=O)O1: C, 14.912
CS(=O)(=O)[C-]1CC(Br)C(=O)O1: C, 15.341
[CH2-]S(=O)(=O)C1CC(Br)C(=O)O1: C, 15.364

**CS(=O)(=O)c1cocc1O**

CS(=O)(=O)c1cocc1[O-]: O, 14.669
[CH2-]S(=O)(=O)c1cocc1O: C, 15.439

**COc1ccc(C(C)OC(C)=O)cc1**

[CH2-]C(=O)OC(C)c1ccc(OC)cc1: C, 16.016

**O=C(O)N1CCCNC1**

O=C([O-])N1CCCNC1: O, 14.837
O=C(O)N1CCC[N-]C1: N, 16.401

**C=CCC(=O)OCOC**

C=C[CH-]C(=O)OCOC: C, 15.186